**Calculated conformers (gas phase, atoms numbered as in the SMILES, hydrogens last, from a machine-learned potential, ±0.1 kcal/mol)**

**NS(=O)(=O)/C(=C/[C@]12CCCC[C@@H]1CC[C@@H]2O)n1cnnn1**

conformer: shape | energy above the lowest (kcal/mol)
1: H22-N1-S2-O3 -118°; N1-S2-C5-C6 118°; C5-C6-C7-C8 -35°; C14-C15-O16-H39 -165°; S2-C5-N17-C18 -61°; C6 on C7 axial; C15 on C7 equatorial; C13 on C12 equatorial; hydrogen bond O16-H···N21 2.08 Å | 0.00
2: H22-N1-S2-O3 -103°; N1-S2-C5-C6 -108°; C5-C6-C7-C8 -33°; C14-C15-O16-H39 59°; S2-C5-N17-C18 113°; C6 on C7 axial; C15 on C7 equatorial; C13 on C12 equatorial | 2.61
3: H22-N1-S2-O3 -8°; N1-S2-C5-C6 -119°; C5-C6-C7-C8 -34°; C14-C15-O16-H39 -165°; S2-C5-N17-C18 -70°; C6 on C7 axial; C15 on C7 equatorial; C13 on C12 equatorial; hydrogen bond O16-H···N21 2.09 Å | 2.61

**COC(=O)c1cn[nH]n1**

1: C1-O2-C3-O4 0°; O2-C3-C5-C6 -180° | 0.00
2: C1-O2-C3-O4 0°; O2-C3-C5-C6 0° | 0.58
3: C1-O2-C3-O4 -171°; O2-C3-C5-C6 -166° | 7.78

**OB(O)c1cccc2ccc3ccccc3c12**

1: H18-O1-B2-O3 1°; O1-B2-O3-H19 179°; O1-B2-C4-C5 49° | 0.00
2: H18-O1-B2-O3 -180°; O1-B2-O3-H19 -179°; O1-B2-C4-C5 -110° | 1.21
3: H18-O1-B2-O3 5°; O1-B2-O3-H19 3°; O1-B2-C4-C5 -118° | 4.72

**CC#C/C(O)=C/C(=O)C[C@H]1CO1**

1: C3-C4-O5-H16 -180°; C4-C6-C7-O8 -1°; C6-C7-C9-C10 61°; C7-C9-C10-C11 -149°; hydrogen bond O5-H···O8 1.66 Å | 0.00
2: C3-C4-O5-H16 180°; C4-C6-C7-O8 -1°; C6-C7-C9-C10 180°; C7-C9-C10-C11 94°; hydrogen bond O5-H···O8 1.66 Å | 0.22
3: C3-C4-O5-H16 -180°; C4-C6-C7-O8 -1°; C6-C7-C9-C10 98°; C7-C9-C10-C11 -149°; hydrogen bond O5-H···O8 1.64 Å | 0.38
4: C3-C4-O5-H16 -180°; C4-C6-C7-O8 -1°; C6-C7-C9-C10 120°; C7-C9-C10-C11 -152°; hydrogen bond O5-H···O8 1.64 Å | 0.44
5: C3-C4-O5-H16 180°; C4-C6-C7-O8 0°; C6-C7-C9-C10 -89°; C7-C9-C10-C11 -24°; hydrogen bond O5-H···O8 1.65 Å | 0.73